**Computed bond dissociation enthalpy by substituent (gas phase, 298.15 K, ±2 kJ/mol)**

| substituent | molecule | product | bond dissociation enthalpy (kJ/mol) |
| --- | --- | --- | --- |
| cyano | CN(C)CCC(Br)C#N | CN(C)[CH]CC(Br)C#N + [H] | 384 |
| H | CN(C)CCCBr | CN(C)[CH]CCBr + [H] | 384 |
| ethyl | CCC(Br)CCN(C)C | CCC(Br)C[CH]N(C)C + [H] | 385 |
| carbamoyl | CN(C)CCC(Br)C(N)=O | CN(C)[CH]CC(Br)C(N)=O + [H] | 386 |
| methoxymethyl | COCC(Br)CCN(C)C | COCC(Br)C[CH]N(C)C + [H] | 386 |
| formyl | CN(C)CCC(Br)C=O | CN(C)[CH]CC(Br)C=O + [H] | 392 |
| hydroxymethyl | CN(C)CCC(Br)CO | CN(C)[CH]CC(Br)CO + [H] | 394 |

| substituent | molecule | product | bond dissociation enthalpy (kJ/mol) |
| --- | --- | --- | --- |
| chloro | CC(=O)c1cccc(C(=O)NCCl)c1 | CC(=O)c1cc[c]c(C(=O)NCCl)c1 + [H] | 464 |
| methylthio | CSCNC(=O)c1cccc(C(C)=O)c1 | CSCNC(=O)c1[c]ccc(C(C)=O)c1 + [H] | 465 |
| vinyl | C=CCNC(=O)c1cccc(C(C)=O)c1 | C=CCNC(=O)c1[c]ccc(C(C)=O)c1 + [H] | 465 |
| ethynyl | C#CCNC(=O)c1cccc(C(C)=O)c1 | C#CCNC(=O)c1[c]ccc(C(C)=O)c1 + [H] | 465 |
| acetoxy | CC(=O)OCNC(=O)c1cccc(C(C)=O)c1 | CC(=O)OCNC(=O)c1[c]ccc(C(C)=O)c1 + [H] | 465 |
| carbamoyl | CC(=O)c1cccc(C(=O)NCC(N)=O)c1 | CC(=O)c1cc[c]c(C(=O)NCC(N)=O)c1 + [H] | 465 |
| bromo | CC(=O)c1cccc(C(=O)NCBr)c1 | CC(=O)c1cc[c]c(C(=O)NCBr)c1 + [H] | 466 |
| methoxycarbonyl | COC(=O)CNC(=O)c1cccc(C(C)=O)c1 | COC(=O)CNC(=O)c1[c]ccc(C(C)=O)c1 + [H] | 466 |

| substituent | molecule | product | bond dissociation enthalpy (kJ/mol) |
| --- | --- | --- | --- |
| phenyl | CC(=O)NCC(C)Cc1ccccc1 | CC(=O)NCC(C)[CH]c1ccccc1 + [H] | 367 |
| ethynyl | C#CCC(C)CNC(C)=O | C#C[CH]C(C)CNC(C)=O + [H] | 372 |
| acetyl | CC(=O)CC(C)CNC(C)=O | CC(=O)[CH]C(C)CNC(C)=O + [H] | 388 |
| acetamido | CC(=O)NCC(C)CNC(C)=O | CC(=O)N[CH]C(C)CNC(C)=O + [H] | 396 |
| hydroxy | CC(=O)NCC(C)CO | CC(=O)NCC(C)[CH]O + [H] | 399 |
| cyclopropyl | CC(=O)NCC(C)CC1CC1 | CC(=O)NCC(C)[CH]C1CC1 + [H] | 405 |
| benzyl | CC(=O)NCC(C)CCc1ccccc1 | CC(=O)NCC(C)[CH]Cc1ccccc1 + [H] | 415 |
| trifluoromethyl | CC(=O)NCC(C)CC(F)(F)F | CC(=O)NCC(C)[CH]C(F)(F)F + [H] | 424 |